**Calculated geometry of COCc1ccc(CCl)cc1, C9H11ClO (isolated molecules, Å, at the energy minimum)**

Rotational constants (GHz): 2.210, 0.420, 0.403

22
COCc1ccc(CCl)cc1 C9H11ClO
C 1.12 1.47 -0.42
C -0.03 -2.95 1.30
H 2.21 -0.33 -0.83
C 0.22 -2.20 -0.90
H 2.01 2.09 -0.42
C -0.25 3.50 0.10
H -1.22 3.88 -0.19
C -1.25 1.22 -0.15
H 0.99 -3.34 1.33
H -2.22 1.65 0.05
C -0.12 2.04 -0.17
H -0.15 -2.43 -1.90
H -0.03 -1.94 1.71
C 1.24 0.10 -0.65
C 0.11 -0.72 -0.64
O -0.55 -2.98 -0.01
H -2.01 -0.78 -0.36
Cl -0.09 3.86 1.86
C -1.14 -0.14 -0.38
H -0.67 -3.58 1.91
H 0.54 4.07 -0.39
H 1.28 -2.50 -0.86